## Computed reaction enthalpies from bond strengths (isolated molecules, 298.15 K, bond dissociation enthalpies in kcal/mol, ±0.6 kcal/mol)

CN(C)c1cc([N+](=O)[O-])nc(S(C)(=O)=O)c1 + hydrogen chloride, Cl → CN(C)c1cc(S(C)(=O)=O)nc([N+](=O)[O-])c1Cl + hydrogen, [H][H]: ΔH 26.2 kcal/mol
  broken: C-H in CN(C)c1cc([N+](=O)[O-])nc(S(C)(=O)=O)c1 114.8, Cl-H in hydrogen chloride, Cl 103.0
  formed: C-Cl in CN(C)c1cc(S(C)(=O)=O)nc([N+](=O)[O-])c1Cl 87.5, H-H in hydrogen, [H][H] 104.1

COC(=O)c1cc(C(C)(C)C)cc(Br)n1 + hydrogen bromide, Br → CC(C)(C)Br + COC(=O)c1cccc(Br)n1: ΔH 3.8 kcal/mol
  broken: C-C in COC(=O)c1cc(C(C)(C)C)cc(Br)n1 100.5, Br-H in hydrogen bromide, Br 87.2
  formed: C-Br in CC(C)(C)Br 71.1, C-H in COC(=O)c1cccc(Br)n1 112.8